Geometry (computed, gas phase, Å, at the energy minimum)

38
C10H15BClN5O5S
N -1.41 2.93 2.06
C -0.14 1.48 0.64
N 0.49 0.47 -0.07
O -0.01 0.40 -2.94
N 1.04 3.63 -3.66
O -0.49 -1.27 1.21
N -0.69 3.54 1.20
H -2.48 -2.43 -0.26
O 1.46 1.75 -1.86
C -1.47 -2.38 3.04
H -0.34 -3.75 0.07
C -2.61 -2.39 0.82
H 2.26 0.54 1.88
H -0.30 2.36 -4.61
H -0.50 -2.37 3.54
O -0.32 -1.63 -1.14
H -3.23 -3.22 1.13
C 0.58 1.44 -2.83
H 3.30 2.29 -0.43
C -1.27 -2.45 1.53
O 0.73 4.51 -4.67
H -1.03 -4.58 1.47
H 1.25 5.29 -4.44
C -0.49 -3.70 1.15
C 1.68 0.86 -0.78
H -0.13 -1.11 -1.93
H -2.01 -1.48 3.31
B -0.11 -0.89 -0.03
H -2.03 -3.25 3.38
N 0.04 2.76 0.37
S -1.22 1.27 1.95
H 3.64 1.78 1.95
H 0.48 -3.69 1.64
C 2.87 1.28 1.37
H -3.13 -1.46 1.07
Cl 2.51 -0.61 -1.42
C 2.69 1.56 0.09
C 0.40 2.54 -3.80

Structure: C=C[C@](Cl)(OC(=O)/C=N/O)N(B(O)OC(C)(C)C)c1nnns1

38
C10H15BClN5O5S
H 0.55 3.56 0.19
H 2.33 1.04 2.30
C 2.57 -2.38 -1.99
H -0.86 3.70 1.26
C 1.14 -2.22 -2.29
H -1.95 -4.25 -0.51
C 0.14 2.28 3.36
S -2.78 0.53 1.64
O 0.56 -2.74 -3.21
O 0.57 -1.39 -1.39
C -1.64 -2.40 -1.44
B -0.05 0.78 0.02
H -0.59 -3.21 0.21
C 2.10 2.00 1.84
H 0.65 3.07 3.91
C 0.61 2.27 1.92
H 2.99 -1.86 -1.15
H 1.97 -3.59 -3.84
N -4.53 -0.35 0.16
N -1.05 -0.25 -0.35
C 0.22 3.56 1.22
H 0.67 1.03 -1.77
O 0.82 1.31 -0.87
H -2.42 -2.50 -2.17
H 2.64 2.78 2.38
O 2.92 -3.79 -3.74
Cl -1.13 -0.23 -3.03
N -4.40 0.21 1.30
C -2.34 -0.14 0.13
C -0.83 -1.12 -1.47
N 3.39 -3.11 -2.67
H -0.93 2.45 3.42
H 0.37 1.32 3.84
H 0.70 4.40 1.73
O -0.11 1.16 1.31
H 2.45 1.99 0.81
C -1.37 -3.34 -0.53
N -3.39 -0.55 -0.54

Structure: C=C[C@](Cl)(OC(=O)/C=N\O)N(B(O)OC(C)(C)C)c1nnns1